A distorted molecule: computed positions (Å), displacements from the relaxed shape (Å), forces (eV/Å, ±0.009) and work on the way back, half of force times distance (eV); atoms in the order of the SMILES, hydrogens last

FC(F)(F)CP:

atom  x (Å)   y (Å)   z (Å)   dx (Å)  dy (Å)  dz (Å)  Fx (eV/Å)  Fy (eV/Å)  Fz (eV/Å)  work (eV)
F1    1.620   1.530   -0.106  -0.018  0.005   -0.024  1.401      1.361      1.228      0.024
C2    0.641   0.749   -0.436  0.002   0.047   0.000   0.161      -3.232     0.863      0.076
F3    -0.252  1.439   -1.019  0.062   -0.022  -0.032  -2.760     2.179      -0.874     0.096
F4    1.126   -0.032  -1.391  0.009   0.067   0.004   0.714      -1.390     -0.807     0.045
C5    0.097   -0.106  0.746   -0.039  -0.035  -0.007  2.289      2.091      1.372      0.086
P6    -1.285  -1.253  0.465   -0.039  0.016   0.011   -0.081     -0.502     -1.397     0.010
H7    -0.191  0.685   1.505   -0.001  0.034   0.005   -0.002     -0.939     -0.685     0.018
H8    1.040   -0.579  1.246   0.059   0.037   0.075   -1.811     0.395      -1.046     0.085
H9    -0.649  -1.942  -0.685  0.045   -0.057  0.003   -0.764     0.633      0.887      0.034
H10   -2.165  -0.375  -0.321  -0.097  0.025   -0.029  0.855      -0.596     0.459      0.056

Sum of the work: 0.529 eV. Energy above the relaxed shape: 0.524 eV